Calculated geometry (gas phase, Å, at the energy minimum):

27
C11H13NO2
H -0.91 1.92 1.19
C -0.56 -0.38 -0.26
O -1.60 0.17 0.06
C -2.66 -2.20 -1.47
H 0.71 -2.91 -1.80
H 3.94 2.67 1.79
C 0.61 3.20 2.03
H -3.31 -1.46 -1.02
C -1.59 -2.69 -0.46
C 1.97 3.42 2.20
H -3.24 -2.97 -1.97
O 0.73 -2.10 -1.29
C 2.88 2.51 1.66
H 1.43 -0.53 -0.29
C 1.06 1.19 0.78
H -1.25 -3.71 -0.68
C -0.59 -1.67 -1.07
H -1.70 -0.54 -2.68
H -0.11 3.89 2.45
H -1.80 -2.60 0.60
H -1.18 -2.19 -3.10
C 0.14 2.09 1.32
H 3.14 0.71 0.54
C -1.53 -1.54 -2.29
N 0.69 0.05 0.05
C 2.43 1.41 0.96
H 2.32 4.28 2.75
SMILES: O=C(Nc1ccccc1)C1(O)CCC1